Vibrations of FCc1nc(O[C@]23C[C@@H]4CCCC[C@H]4O[C@H]2CCS3)ccc1Br, C17H21BrFNO2S, calculated (gas phase, harmonic):

Harmonic vibrations (cm^-1): 20, 36, 46, 60, 74, 82, 95, 140, 146, 175, 181, 190, 223, 234, 248, 275, 301, 324, 327, 342, 353, 362, 374, 422, 447, 459, 469, 496, 523, 531, 563, 575, 638, 659, 669, 683, 698, 723, 753, 796, 803, 842, 846, 862, 872, 888, 918, 928, 944, 956, 975, 982, 986, 1000, 1012, 1037, 1056, 1060, 1064, 1068, 1077, 1085, 1115, 1134, 1144, 1150, 1151, 1160, 1189, 1198, 1218, 1221, 1243, 1247, 1258, 1280, 1288, 1298, 1304, 1309, 1333, 1336, 1344, 1354, 1357, 1364, 1372, 1379, 1386, 1391, 1392, 1412, 1420, 1448, 1475, 1482, 1487, 1493, 1495, 1496, 1498, 1506, 1509, 1615, 1627, 2933, 3007, 3008, 3014, 3020, 3027, 3030, 3037, 3069, 3070, 3073, 3080, 3083, 3084, 3093, 3119, 3123, 3141, 3143, 3207, 3222
Zero-point energy: 948 kJ/mol
Entropy at 298.15 K (vibrations below 60 cm^-1 counted as 60): 624.3 J/(mol K)
Rotational constants (GHz): 0.428, 0.089, 0.083